**Computed interaction energies (gas phase, molecules kept rigid in the shapes that they have in contact, zero with the same shapes far apart, from a machine-learned potential, ±0.004 eV)**

Br and N#N, Br···N:

| distance (Å) | energy (eV) |
| --- | --- |
| 3.50 | -0.011 |
| 3.70 | -0.041 |
| 3.90 | -0.047 |
| 4.10 | -0.044 |
| 4.30 | -0.038 |
| 4.60 | -0.028 |
| 4.90 | -0.020 |
| 5.40 | -0.011 |
| 5.90 | -0.007 |
| 6.90 | -0.003 |
| 7.90 | -0.001 |
| 9.90 | 0.000 |

C1=C(C2CC2)C1 and OC=O, C···H:

| distance (Å) | energy (eV) |
| --- | --- |
| 1.86 | -0.123 |
| 2.06 | -0.244 |
| 2.26 | -0.272 |
| 2.46 | -0.257 |
| 2.66 | -0.225 |
| 2.96 | -0.174 |
| 3.26 | -0.131 |
| 3.76 | -0.080 |
| 4.26 | -0.049 |
| 5.26 | -0.020 |
| 6.26 | -0.009 |
| 8.26 | -0.002 |

CCCF and Br, F···Br:

| distance (Å) | energy (eV) |
| --- | --- |
| 2.98 | -0.062 |
| 3.18 | -0.155 |
| 3.38 | -0.175 |
| 3.58 | -0.163 |
| 3.78 | -0.142 |
| 4.08 | -0.107 |
| 4.38 | -0.079 |
| 4.88 | -0.048 |
| 5.38 | -0.030 |
| 6.38 | -0.013 |
| 7.38 | -0.007 |
| 9.38 | -0.002 |

NC[C@@H](Br)CF and CO, N···H:

| distance (Å) | energy (eV) |
| --- | --- |
| 1.53 | -0.135 |
| 1.73 | -0.330 |
| 1.93 | -0.373 |
| 2.13 | -0.349 |
| 2.33 | -0.302 |
| 2.63 | -0.227 |
| 2.93 | -0.163 |
| 3.43 | -0.093 |
| 3.93 | -0.053 |
| 4.93 | -0.020 |
| 5.93 | -0.008 |
| 7.93 | -0.003 |

c1ccccc1 and O=c1cccc[nH]1, C···H:

| distance (Å) | energy (eV) |
| --- | --- |
| 2.05 | -0.144 |
| 2.25 | -0.238 |
| 2.45 | -0.260 |
| 2.65 | -0.247 |
| 2.85 | -0.220 |
| 3.15 | -0.174 |
| 3.45 | -0.133 |
| 3.95 | -0.083 |
| 4.45 | -0.051 |
| 5.45 | -0.020 |
| 6.45 | -0.008 |
| 8.45 | -0.001 |

O=CC1=CC1 and CC(N)=O, O···H:

| distance (Å) | energy (eV) |
| --- | --- |
| 1.57 | -0.136 |
| 1.77 | -0.338 |
| 1.97 | -0.382 |
| 2.17 | -0.358 |
| 2.37 | -0.311 |
| 2.67 | -0.237 |
| 2.97 | -0.177 |
| 3.47 | -0.109 |
| 3.97 | -0.071 |
| 4.97 | -0.033 |
| 5.97 | -0.018 |
| 7.97 | -0.008 |